**Calculated weakest bonds (isolated molecules, 298.15 K, machine-learned potential, ±2 kJ/mol)**

molecule: weakest bond | bond dissociation enthalpy (kJ/mol)
COC(=O)COC(=O)CO[N+](=O)[O-]: N-O | 176.9
CCCC(=O)OO[N+](=O)[O-]: N-O | 120.2
COOC(=O)CS(C)=O: O-O | 163.0
CC(=O)CN(C)[N+](=O)[O-]: N-N | 200.1